# Enthalpies of isomers (calculated, gas phase, 298.15 K)

## C14H20N4O4S2 (±1.4 kJ/mol)

| isomer | enthalpy above the lowest of these (kJ/mol) |
| --- | --- |
| O=S(=O)(Nc1cnsn1)[C@@H]1OCO[C@@H]1C#C[C@H]1CCCCCCN1 | 0.0 |
| O=S(=O)(Nc1cnsn1)[C@@H]1OCO[C@H]1C#C[C@H]1CCCCCCN1 | 14.2 |
| O=S(=O)(Nc1cnsn1)[C@@H]1OCO[C@@H]1C#C[C@@H]1CCCCCCN1 | 7.9 |
| O=S(=O)(Nc1cnsn1)[C@@H]1OCO[C@H]1C#C[C@@H]1CCCCCCN1 | 14.5 |

## C10H15N5O3S (±1.2 kJ/mol)

| isomer | enthalpy above the lowest of these (kJ/mol) |
| --- | --- |
| CC[C@@]1([C@@H](O)Sc2ncnc(C(N)=O)n2)CCNO1 | 2.7 |
| CC[C@@]1([C@H](O)Sc2ncnc(C(N)=O)n2)CCNO1 | 0.0 |

## C6H9NO3 (±0.8 kJ/mol)

| isomer | enthalpy above the lowest of these (kJ/mol) |
| --- | --- |
| NC/C=C\C(=O)OCC=O | 7.4 |
| NC/C=C/C(=O)OCC=O | 0.0 |

## C14H26N4OS (±1.3 kJ/mol)

| isomer | enthalpy above the lowest of these (kJ/mol) |
| --- | --- |
| CC(C)(C)c1cn[nH]c1CS[C@@]1(CO)CCC[C@@H]1NN | 0.0 |
| CC(C)(C)c1cn[nH]c1CS[C@@]1(CO)CCC[C@H]1NN | 4.6 |

## C3H7ClO2 (±0.7 kJ/mol)

| isomer | enthalpy above the lowest of these (kJ/mol) |
| --- | --- |
| C[C@@H](O)[C@@H](O)Cl | 0.7 |
| C[C@@H](O)[C@H](O)Cl | 0.0 |

## C12H14FNO2 (±3 kJ/mol)

| isomer | enthalpy above the lowest of these (kJ/mol) |
| --- | --- |
| CN(C)C(=O)CCC(=O)c1ccc(F)cc1 | 0.0 |
| CO[C@@]1(C=O)CNCCc2cc(F)ccc21 | 125.4 |
| CO[C@@]1(C)C[C@]1(F)C(=O)Nc1ccccc1 | 107.7 |

## C9H22N4 (±1 kJ/mol)

| isomer | enthalpy above the lowest of these (kJ/mol) |
| --- | --- |
| CN[C@@]1(NN)CNC[C@H](C)C[C@H]1C | 0.1 |
| CN[C@@]1(NN)CNC[C@H](C)C[C@@H]1C | 4.6 |
| CN[C@@]1(NN)CNC[C@@H](C)C[C@@H]1C | 0.0 |
| CN[C@@]1(NN)CNC[C@@H](C)C[C@H]1C | 4.0 |

## C13H13N7O3S (±1.4 kJ/mol)

| isomer | enthalpy above the lowest of these (kJ/mol) |
| --- | --- |
| C#C[C@@]1(NC(=O)c2ccncn2)C[C@@H](OC)N[C@@H]1Oc1nnsn1 | 3.4 |
| C#C[C@@]1(NC(=O)c2ccncn2)C[C@@H](OC)N[C@H]1Oc1nnsn1 | 11.2 |
| C#C[C@@]1(NC(=O)c2ccncn2)C[C@H](OC)N[C@H]1Oc1nnsn1 | 0.0 |
| C#C[C@@]1(NC(=O)c2ccncn2)C[C@H](OC)N[C@@H]1Oc1nnsn1 | 1.2 |